Calculated electron affinities of radicals (gas phase, 298.15 K, from a machine-learned potential, ±2 kJ/mol):

radical	anion	electron affinity (kJ/mol)
COC(=O)[C]1CCCCC1F	COC(=O)[C-]1CCCCC1F	188.1